**Reaction energies (calculated, isolated molecules, 298.15 K, from a machine-learned potential, ±0.6 kcal/mol)**

| reaction | type | reaction enthalpy (kcal/mol) | ΔG (kcal/mol) |
| --- | --- | --- | --- |
| FC(F)c1cnn[nH]1 + ClCl = FC(F)c1[nH]nnc1Cl + Cl | chlorination of the aromatic ring | -25.6 | -25.0 |
| FC(F)c1cnn[nH]1 + O[N+](=O)[O-] = O=[N+]([O-])c1nn[nH]c1C(F)F + O | nitration of the aromatic ring with nitric acid | -22.9 | -21.3 |
| FC(F)c1cnn[nH]1 + ClCl = FC(F)(Cl)c1cnn[nH]1 + Cl | chlorination of a saturated carbon | -27.7 | -26.8 |
| FC(F)c1cnn[nH]1 + C = Cc1cnn[nH]1 + FCF | exchange of groups with methane | 2.1 | 0.3 |